## Tautomeric equilibria, computed (gas phase, 298.15 K, machine-learned potential, ±0.5 kcal/mol)

tautomer A,tautomer B,ΔH (A to B) (kcal/mol),ΔG (A to B) (kcal/mol)
CC(=O)c1ccnc(N)n1,CC(=O)c1ccnc(=N)[nH]1,16.8,16.8
CC(=O)c1ccnc(N)n1,C=C(O)c1cc[nH]c(=N)n1,22.9,23.7
CC(=O)c1ccnc(N)n1,C=C(O)c1ccnc(N)n1,7.1,7.9
CC(=O)c1ccnc(N)n1,CC(=O)c1cc[nH]c(=N)n1,16.8,16.7